Conformers, computed (isolated molecules, atoms numbered as in the SMILES, hydrogens last, machine-learned potential, ±0.004 eV):

CC(=O)NCC[C@H](Cl)CCO:

{"conformer": "1", "shape": "C1-C2-N4-C5 177°; C2-N4-C5-C6 -78°; N4-C5-C6-C7 -179°; C5-C6-C7-Cl8 66°; C6-C7-C9-C10 -170°", "delta_e_ev": 0.000}
{"conformer": "2", "shape": "C1-C2-N4-C5 177°; C2-N4-C5-C6 -78°; N4-C5-C6-C7 176°; C5-C6-C7-Cl8 65°; C6-C7-C9-C10 -166°", "delta_e_ev": 0.015}

CC(=O)NCC[C@H](Cl)[S@](C)=O:

{"conformer": "1", "shape": "C1-C2-N4-C5 -177°; C2-N4-C5-C6 78°; N4-C5-C6-C7 75°; C5-C6-C7-Cl8 62°; C6-C7-S9-C10 -170°; hydrogen bond N4-H···O11 2.06 Å", "delta_e_ev": 0.000}
{"conformer": "2", "shape": "C1-C2-N4-C5 -179°; C2-N4-C5-C6 77°; N4-C5-C6-C7 45°; C5-C6-C7-Cl8 176°; C6-C7-S9-C10 49°; hydrogen bond N4-H···O11 2.17 Å", "delta_e_ev": 0.009}
{"conformer": "3", "shape": "C1-C2-N4-C5 -175°; C2-N4-C5-C6 73°; N4-C5-C6-C7 45°; C5-C6-C7-Cl8 177°; C6-C7-S9-C10 49°; hydrogen bond N4-H···O11 2.18 Å", "delta_e_ev": 0.013}
{"conformer": "4", "shape": "C1-C2-N4-C5 171°; C2-N4-C5-C6 -73°; N4-C5-C6-C7 -55°; C5-C6-C7-Cl8 81°; C6-C7-S9-C10 -172°; hydrogen bond N4-H···O11 2.16 Å", "delta_e_ev": 0.053}

CC(=O)NCC[C@H](Cl)c1ccccc1:

{"conformer": "1", "shape": "C1-C2-N4-C5 -179°; C2-N4-C5-C6 -78°; N4-C5-C6-C7 -54°; C5-C6-C7-Cl8 -57°; C6-C7-C9-C10 64°", "delta_e_ev": 0.000}
{"conformer": "2", "shape": "C1-C2-N4-C5 174°; C2-N4-C5-C6 -76°; N4-C5-C6-C7 -76°; C5-C6-C7-Cl8 -176°; C6-C7-C9-C10 -110°", "delta_e_ev": 0.005}
{"conformer": "3", "shape": "C1-C2-N4-C5 178°; C2-N4-C5-C6 79°; N4-C5-C6-C7 56°; C5-C6-C7-Cl8 177°; C6-C7-C9-C10 58°", "delta_e_ev": 0.033}
{"conformer": "4", "shape": "C1-C2-N4-C5 -179°; C2-N4-C5-C6 77°; N4-C5-C6-C7 -176°; C5-C6-C7-Cl8 -63°; C6-C7-C9-C10 -112°", "delta_e_ev": 0.036}
{"conformer": "5", "shape": "C1-C2-N4-C5 -180°; C2-N4-C5-C6 -81°; N4-C5-C6-C7 175°; C5-C6-C7-Cl8 -178°; C6-C7-C9-C10 62°", "delta_e_ev": 0.054}